Bonds broken and formed, calculated (isolated molecules, 298.15 K, bond dissociation enthalpies in kJ/mol, ±2 kJ/mol):

Cc1ccc(CC(=N)N)cc1 + ClCl (chlorine) → Cl (hydrogen chloride) + Cc1ccc(CC(=N)N)cc1Cl; broken H-C in Cc1ccc(CC(=N)N)cc1 470.7, Cl-Cl in ClCl (chlorine) 242.0; formed H-Cl in Cl (hydrogen chloride) 431.1, C-Cl in Cc1ccc(CC(=N)N)cc1Cl 407.5; ΔH 712.7 - 838.6 = -125.9 kJ/mol

N=C(N)CCl + O (water) → N=C(N)C(O)Cl + [H][H] (hydrogen); broken C-H in N=C(N)CCl 377.4, O-H in O (water) 496.4; formed C-O in N=C(N)C(O)Cl 380.2, H-H in [H][H] (hydrogen) 435.4; ΔH 873.8 - 815.6 = 58.2 kJ/mol